Relaxed molecules, calculated positions (Å). Atoms in no particular order

| atom | x (Å) | y (Å) | z (Å) |
| --- | --- | --- | --- |
| C1 | -4.771 | -1.553 | -0.918 |
| C2 | 1.894 | 2.068 | 1.271 |
| C3 | -3.346 | -1.526 | -0.917 |
| C4 | -2.651 | -0.547 | -0.309 |
| H5 | 1.680 | -1.068 | 2.183 |
| C6 | -1.203 | -0.496 | -0.297 |
| Si7 | 1.375 | 0.547 | 0.327 |
| H8 | -1.072 | 1.252 | 0.810 |
| N9 | -5.930 | -1.589 | -0.927 |
| H10 | 2.981 | 2.154 | 1.310 |
| H11 | 1.505 | 2.973 | 0.804 |
| H12 | 3.086 | 0.648 | -1.461 |
| C13 | 2.031 | -0.993 | 1.153 |
| H14 | 1.528 | 2.036 | 2.298 |
| C15 | 1.995 | 0.624 | -1.433 |
| H16 | 3.122 | -0.994 | 1.168 |
| H17 | -0.694 | -1.304 | -0.818 |
| C18 | -0.496 | 0.476 | 0.310 |
| H19 | -3.184 | 0.248 | 0.198 |
| H20 | -2.843 | -2.332 | -1.432 |
| H21 | 1.705 | -1.890 | 0.625 |
| H22 | 1.667 | -0.246 | -2.003 |
| H23 | 1.623 | 1.515 | -1.941 |

Bonds of each atom but hydrogen, with their lengths:
C1: C3 1.425, N9 1.160
C2: Si7 1.864, H10 1.091, H11 1.090, H14 1.091
C3: C1 1.425, C4 1.346, H20 1.081
C4: C3 1.346, C6 1.449, H19 1.083
C6: C4 1.449, H17 1.088, C18 1.347
Si7: C2 1.864, C13 1.867, C15 1.868, C18 1.872
N9: C1 1.160
C13: H5 1.091, Si7 1.867, H16 1.091, H21 1.091
C15: Si7 1.868, H12 1.092, H22 1.091, H23 1.091
C18: C6 1.347, Si7 1.872, H8 1.088

Double bonds: C3=C4, C6=C18
Triple bond: C1#N9

SMILES: C[Si](C)(C)/C=C/C=C/C#N

Atoms in the order of the SMILES: C2, Si7, C15, C13, C18, C6, C4, C3, C1, N9


| atom | x (Å) | y (Å) | z (Å) |
| --- | --- | --- | --- |
| O1 | -2.258 | -2.831 | 1.609 |
| H2 | -0.834 | -1.581 | 4.246 |
| H3 | -2.336 | -0.835 | 3.687 |
| H4 | -1.025 | 2.819 | -0.607 |
| H5 | 1.262 | 1.826 | -3.355 |
| H6 | 1.661 | -0.558 | 0.300 |
| C7 | -1.486 | -2.156 | 2.257 |
| H8 | 1.228 | -1.300 | -1.227 |
| C9 | 1.605 | 2.070 | -0.632 |
| H10 | -0.540 | 0.638 | 0.346 |
| H11 | 0.120 | 0.481 | -3.317 |
| C12 | 0.816 | -0.893 | -0.305 |
| H13 | 1.760 | 0.274 | -2.694 |
| H14 | 0.345 | -1.231 | 2.341 |
| H15 | 2.447 | 1.387 | -0.525 |
| C16 | 0.446 | 1.428 | -1.392 |
| N17 | -0.329 | -1.643 | 1.718 |
| C18 | 0.118 | -2.022 | 0.425 |
| H19 | -1.506 | 2.041 | -2.117 |
| H20 | -0.296 | 3.327 | -2.134 |
| H21 | -1.002 | -0.140 | -1.153 |
| C22 | 0.925 | 0.971 | -2.768 |
| Cl23 | 1.258 | -3.437 | 0.541 |
| H24 | -2.334 | -2.534 | 4.163 |
| C25 | -0.661 | 2.465 | -1.574 |
| H26 | 1.962 | 2.952 | -1.164 |
| H27 | 1.291 | 2.384 | 0.365 |
| H28 | -0.741 | -2.402 | -0.119 |
| C29 | -1.751 | -1.754 | 3.685 |
| C30 | -0.144 | 0.254 | -0.598 |

Bonds of each atom but hydrogen, with their lengths:
O1: C7 1.213
C7: O1 1.213, N17 1.376, C29 1.507
C9: H15 1.089, C16 1.527, H26 1.090, H27 1.091
C12: H6 1.092, H8 1.089, C18 1.515, C30 1.524
C16: C9 1.527, C22 1.527, C25 1.528, C30 1.535
N17: C7 1.376, H14 1.006, C18 1.420
C18: C12 1.515, N17 1.420, Cl23 1.821, H28 1.085
C22: H5 1.090, H11 1.091, H13 1.090, C16 1.527
Cl23: C18 1.821
C25: H4 1.092, C16 1.528, H19 1.090, H20 1.091
C29: H2 1.089, H3 1.089, C7 1.507, H24 1.085
C30: H10 1.093, C12 1.524, C16 1.535, H21 1.095

Double bond: O1=C7

SMILES: CC(=O)N[C@H](Cl)CCC(C)(C)C

Atoms in the order of the SMILES: C29, C7, O1, N17, C18, Cl23, C12, C30, C16, C9, C25, C22


| atom | x (Å) | y (Å) | z (Å) |
| --- | --- | --- | --- |
| H1 | -0.531 | -1.060 | -0.813 |
| O2 | 1.783 | -0.216 | -1.707 |
| H3 | 2.342 | 0.507 | -2.019 |
| H4 | -1.586 | 0.721 | 2.121 |
| C5 | 1.153 | 0.228 | -0.604 |
| C6 | 0.235 | -0.845 | -0.063 |
| C7 | -1.324 | 0.454 | 1.106 |
| O8 | 1.307 | 1.327 | -0.145 |
| Cl9 | -2.830 | -0.186 | 0.339 |
| O10 | -0.331 | -0.502 | 1.173 |
| H11 | -1.036 | 1.322 | 0.521 |
| H12 | 0.817 | -1.751 | 0.089 |

Bonds of each atom but hydrogen, with their lengths:
O2: H3 0.966, C5 1.346
C5: O2 1.346, C6 1.512, O8 1.201
C6: H1 1.093, C5 1.512, O10 1.402, H12 1.088
C7: H4 1.082, Cl9 1.807, O10 1.380, H11 1.086
O8: C5 1.201
Cl9: C7 1.807
O10: C6 1.402, C7 1.380

Double bond: C5=O8

SMILES: O=C(O)COCCl

Atoms in the order of the SMILES: O8, C5, O2, C6, O10, C7, Cl9


| atom | x (Å) | y (Å) | z (Å) |
| --- | --- | --- | --- |
| H1 | -2.841 | -1.284 | -1.453 |
| C2 | 3.120 | 1.125 | -0.977 |
| C3 | 0.669 | 0.163 | -1.008 |
| H4 | -3.176 | -1.160 | 0.845 |
| H5 | 0.333 | -0.595 | 2.095 |
| H6 | 1.370 | 0.697 | 1.469 |
| O7 | -2.302 | -0.799 | 0.997 |
| C8 | -0.107 | -0.029 | 0.079 |
| B9 | -1.539 | -0.617 | -0.123 |
| O10 | -1.956 | -0.923 | -1.389 |
| C11 | 0.359 | 0.296 | 1.467 |
| C12 | 1.994 | 0.686 | -0.976 |
| H13 | 4.109 | 1.512 | -0.974 |
| H14 | -0.309 | 1.020 | 1.933 |
| H15 | 0.279 | -0.091 | -1.986 |

Bonds of each atom but hydrogen, with their lengths:
C2: C12 1.209, H13 1.062
C3: C8 1.349, C12 1.425, H15 1.083
O7: H4 0.958, B9 1.367
C8: C3 1.349, B9 1.561, C11 1.500
B9: O7 1.367, C8 1.561, O10 1.368
O10: H1 0.958, B9 1.368
C11: H5 1.090, H6 1.088, C8 1.500, H14 1.090
C12: C2 1.209, C3 1.425

Double bond: C3=C8
Triple bond: C2#C12

SMILES: C#C/C=C(\C)B(O)O

Atoms in the order of the SMILES: C2, C12, C3, C8, C11, B9, O7, O10


| atom | x (Å) | y (Å) | z (Å) |
| --- | --- | --- | --- |
| H1 | -1.479 | 1.125 | 2.699 |
| C2 | 3.623 | -1.625 | 0.068 |
| C3 | 2.032 | 0.166 | -0.792 |
| N4 | -4.698 | 2.363 | 2.255 |
| C5 | -0.458 | 0.482 | 0.924 |
| C6 | -3.804 | 1.921 | 1.667 |
| C7 | 2.422 | -1.071 | -0.435 |
| H8 | 0.443 | 0.201 | 1.453 |
| C9 | 4.630 | -2.132 | 0.503 |
| C10 | -1.682 | 0.699 | -1.131 |
| H11 | 1.118 | -2.441 | -1.588 |
| C12 | -0.519 | 0.321 | -0.463 |
| H13 | 0.464 | -0.187 | -2.287 |
| C14 | -2.692 | 1.375 | 0.944 |
| C15 | -1.531 | 1.002 | 1.627 |
| H16 | -3.665 | 1.517 | -0.963 |
| C17 | -2.766 | 1.223 | -0.440 |
| H18 | -1.742 | 0.583 | -2.206 |
| C19 | 1.091 | -1.709 | -0.783 |
| H20 | 0.534 | -2.111 | 0.062 |
| H21 | 2.522 | 1.129 | -0.787 |
| H22 | 5.521 | -2.567 | 0.884 |
| C23 | 0.641 | -0.265 | -1.214 |

Bonds of each atom but hydrogen, with their lengths:
C2: C7 1.415, C9 1.208
C3: C7 1.345, H21 1.081, C23 1.516
N4: C6 1.158
C5: H8 1.082, C12 1.398, C15 1.384
C6: N4 1.158, C14 1.434
C7: C2 1.415, C3 1.345, C19 1.516
C9: C2 1.208, H22 1.062
C10: C12 1.393, C17 1.388, H18 1.083
C12: C5 1.398, C10 1.393, C23 1.501
C14: C6 1.434, C15 1.398, C17 1.394
C15: H1 1.080, C5 1.384, C14 1.398
C17: C10 1.388, C14 1.394, H16 1.081
C19: C7 1.516, H11 1.088, H20 1.089, C23 1.573
C23: C3 1.516, C12 1.501, H13 1.090, C19 1.573

Double bond: C3=C7
Triple bonds: C2#C9, N4#C6
Aromatic bonds: C5:C12, C5:C15, C10:C12, C10:C17, C14:C15, C14:C17

SMILES: C#CC1=C[C@H](c2ccc(C#N)cc2)C1

Atoms in the order of the SMILES: C9, C2, C7, C3, C23, C12, C5, C15, C14, C6, N4, C17, C10, C19


| atom | x (Å) | y (Å) | z (Å) |
| --- | --- | --- | --- |
| H1 | -2.199 | -0.118 | 0.849 |
| H2 | -3.221 | -2.061 | -0.319 |
| H3 | 1.458 | -0.769 | -1.253 |
| C4 | -1.631 | -0.692 | 0.132 |
| C5 | -1.447 | -2.502 | -1.443 |
| C6 | -0.125 | -2.142 | -1.709 |
| C7 | -2.032 | -3.620 | -2.122 |
| C8 | -2.200 | -1.774 | -0.518 |
| O9 | 3.366 | 2.486 | 0.615 |
| N10 | -0.476 | 1.496 | 1.431 |
| N11 | 1.565 | 1.133 | 0.267 |
| C12 | 0.289 | 0.837 | 0.566 |
| H13 | 0.451 | -2.712 | -2.424 |
| C14 | 0.093 | 2.540 | 2.047 |
| C15 | 2.096 | 2.167 | 0.892 |
| H16 | 1.850 | 3.774 | 2.318 |
| H17 | -0.530 | 3.075 | 2.751 |
| C18 | -0.310 | -0.324 | -0.133 |
| C19 | 1.393 | 2.934 | 1.821 |
| H20 | 3.674 | 1.849 | -0.041 |
| C21 | 0.438 | -1.057 | -1.055 |
| N22 | -2.504 | -4.523 | -2.674 |

Bonds of each atom but hydrogen, with their lengths:
C4: H1 1.080, C8 1.385, C18 1.397
C5: C6 1.396, C7 1.433, C8 1.397
C6: C5 1.396, H13 1.081, C21 1.386
C7: C5 1.433, N22 1.159
C8: H2 1.079, C4 1.385, C5 1.397
O9: C15 1.338, H20 0.965
N10: C12 1.330, C14 1.339
N11: C12 1.344, C15 1.320
C12: N10 1.330, N11 1.344, C18 1.482
C14: N10 1.339, H17 1.082, C19 1.377
C15: O9 1.338, N11 1.320, C19 1.395
C18: C4 1.397, C12 1.482, C21 1.395
C19: C14 1.377, C15 1.395, H16 1.078
C21: H3 1.078, C6 1.386, C18 1.395
N22: C7 1.159

Triple bond: C7#N22
Aromatic bonds: C4:C8, C4:C18, C5:C6, C5:C8, C6:C21, N10:C12, N10:C14, N11:C12, N11:C15, C14:C19, C15:C19, C18:C21

SMILES: N#Cc1ccc(-c2nccc(O)n2)cc1

Atoms in the order of the SMILES: N22, C7, C5, C6, C21, C18, C12, N10, C14, C19, C15, O9, N11, C4, C8


| atom | x (Å) | y (Å) | z (Å) |
| --- | --- | --- | --- |
| H1 | -3.050 | 2.451 | 2.247 |
| C2 | 1.115 | -1.319 | -1.980 |
| H3 | 1.075 | 1.221 | 4.669 |
| H4 | 0.696 | 0.375 | 2.378 |
| F5 | 1.591 | -3.086 | -6.102 |
| C6 | -0.234 | -0.868 | -2.239 |
| H7 | 0.344 | -0.049 | 0.330 |
| O8 | 1.371 | -2.256 | -4.126 |
| C9 | -0.643 | 0.213 | -0.027 |
| H10 | -2.007 | 0.090 | -1.688 |
| C11 | 2.214 | -2.898 | -4.958 |
| C12 | 1.872 | -1.972 | -2.865 |
| C13 | -1.011 | -0.189 | -1.365 |
| F14 | -0.555 | 2.749 | 5.956 |
| H15 | 2.878 | -2.309 | -2.672 |
| C16 | -2.143 | 2.180 | 2.770 |
| F17 | 3.326 | -2.199 | -5.186 |
| H18 | -0.641 | -1.097 | -3.214 |
| C19 | -0.771 | 2.297 | 4.710 |
| H20 | -2.654 | 3.292 | 4.555 |
| C21 | -0.042 | 1.019 | 2.835 |
| C22 | -1.479 | 0.903 | 0.772 |
| H23 | 1.574 | -1.136 | -1.020 |
| C24 | 0.182 | 1.483 | 4.121 |
| C25 | -1.936 | 2.656 | 4.060 |
| H26 | -2.457 | 1.165 | 0.380 |
| C27 | -1.206 | 1.361 | 2.133 |
| F28 | 2.592 | -4.083 | -4.476 |

Bonds of each atom but hydrogen, with their lengths:
C2: C6 1.446, C12 1.335, H23 1.080
F5: C11 1.316
C6: C2 1.446, C13 1.352, H18 1.081
O8: C11 1.347, C12 1.386
C9: H7 1.082, C13 1.445, C22 1.347
C11: F5 1.316, O8 1.347, F17 1.333, F28 1.334
C12: C2 1.335, O8 1.386, H15 1.078
C13: C6 1.352, C9 1.445, H10 1.084
F14: C19 1.343
C16: H1 1.081, C25 1.391, C27 1.398
F17: C11 1.333
C19: F14 1.343, C24 1.385, C25 1.382
C21: H4 1.081, C24 1.385, C27 1.402
C22: C9 1.347, H26 1.086, C27 1.462
C24: H3 1.080, C19 1.385, C21 1.385
C25: C16 1.391, C19 1.382, H20 1.079
C27: C16 1.398, C21 1.402, C22 1.462
F28: C11 1.334

Double bonds: C2=C12, C6=C13, C9=C22
Aromatic bonds: C16:C25, C16:C27, C19:C24, C19:C25, C21:C24, C21:C27

SMILES: Fc1ccc(/C=C/C=C\C=C/OC(F)(F)F)cc1

Atoms in the order of the SMILES: F14, C19, C24, C21, C27, C22, C9, C13, C6, C2, C12, O8, C11, F17, F28, F5, C16, C25


| atom | x (Å) | y (Å) | z (Å) |
| --- | --- | --- | --- |
| H1 | 1.487 | -0.977 | -0.034 |
| C2 | -0.399 | -0.377 | 0.925 |
| H3 | -0.622 | -2.497 | -2.399 |
| Br4 | -2.021 | 1.521 | 2.397 |
| H5 | -1.039 | 1.894 | -0.413 |
| H6 | 0.403 | 1.206 | 2.178 |
| C7 | 0.605 | -0.366 | -0.254 |
| H8 | -1.388 | -0.602 | 0.526 |
| C9 | -0.144 | 1.898 | 0.210 |
| C10 | -0.223 | -2.222 | -1.427 |
| H11 | 1.927 | 1.319 | 0.038 |
| H12 | 0.703 | -2.777 | -1.247 |
| C13 | -0.388 | 1.054 | 1.446 |
| O14 | 0.022 | -0.834 | -1.456 |
| H15 | -0.947 | -2.493 | -0.655 |
| C16 | 0.979 | 1.108 | -0.459 |
| H17 | 1.097 | 1.322 | -1.519 |
| H18 | 0.114 | 2.929 | 0.443 |
| H19 | -0.168 | -1.106 | 1.699 |

Bonds of each atom but hydrogen, with their lengths:
C2: C7 1.549, H8 1.090, C13 1.523, H19 1.088
Br4: C13 1.947
C7: H1 1.095, C2 1.549, O14 1.416, C16 1.534
C9: H5 1.090, C13 1.516, C16 1.527, H18 1.088
C10: H3 1.086, H12 1.094, O14 1.410, H15 1.093
C13: C2 1.523, Br4 1.947, H6 1.088, C9 1.516
O14: C7 1.416, C10 1.410
C16: C7 1.534, C9 1.527, H11 1.091, H17 1.088

SMILES: CO[C@H]1CC[C@@H](Br)C1

Atoms in the order of the SMILES: C10, O14, C7, C16, C9, C13, Br4, C2